## Bonds broken and formed (calculated, gas phase, 298.15 K, bond dissociation enthalpies in kcal/mol, from a machine-learned potential, ±0.5 kcal/mol)

O=CCCCCC1CC1 + hydrogen peroxide, OO → hydroxymethylcyclopropane, OCC1CC1 + O=CCCCO; broken C-C in O=CCCCCC1CC1 86.3, O-O in hydrogen peroxide, OO 50.1; formed C-O in hydroxymethylcyclopropane, OCC1CC1 91.9, C-O in O=CCCCO 94.9; ΔH 136.4 - 186.8 = -50.4 kcal/mol